Calculated conformers (isolated molecules, atoms numbered as in the SMILES, hydrogens last, ±0.004 eV)

**CC(=O)N[C@@H](c1ccccn1)[C@H]1CCCS1**

| conformer | shape | relative energy (eV) |
| --- | --- | --- |
| 1 | C1-C2-N4-C5 -175°; C2-N4-C5-C6 138°; N4-C5-C6-C7 -143°; N4-C5-C12-C13 60° | 0.000 |
| 2 | C1-C2-N4-C5 166°; C2-N4-C5-C6 75°; N4-C5-C6-C7 10°; N4-C5-C12-C13 -66° | 0.130 |
| 3 | C1-C2-N4-C5 173°; C2-N4-C5-C6 154°; N4-C5-C6-C7 42°; N4-C5-C12-C13 -177° | 0.141 |
| 4 | C1-C2-N4-C5 -171°; C2-N4-C5-C6 120°; N4-C5-C6-C7 -153°; N4-C5-C12-C13 -53° | 0.150 |

**CC(=O)N[C@@H](c1ncno1)n1cncc1SCCO**

| conformer | shape | relative energy (eV) |
| --- | --- | --- |
| 1 | C1-C2-N4-C5 -178°; C2-N4-C5-C6 156°; N4-C5-C6-N7 8°; N4-C5-N11-C12 -31°; C14-C15-S16-C17 81°; hydrogen bond O19-H···O3 1.86 Å | 0.000 |
| 2 | C1-C2-N4-C5 175°; C2-N4-C5-C6 146°; N4-C5-C6-N7 8°; N4-C5-N11-C12 124°; C14-C15-S16-C17 68°; hydrogen bond O19-H···N7 2.26 Å | 0.079 |
| 3 | C1-C2-N4-C5 177°; C2-N4-C5-C6 83°; N4-C5-C6-N7 -174°; N4-C5-N11-C12 92°; C14-C15-S16-C17 -111°; hydrogen bond N4-H···O19 1.96 Å | 0.080 |
| 4 | C1-C2-N4-C5 179°; C2-N4-C5-C6 -47°; N4-C5-C6-N7 -52°; N4-C5-N11-C12 -60°; C14-C15-S16-C17 82°; hydrogen bond N4-H···O19 2.11 Å | 0.131 |
| 5 | C1-C2-N4-C5 173°; C2-N4-C5-C6 64°; N4-C5-C6-N7 -150°; N4-C5-N11-C12 -89°; C14-C15-S16-C17 68°; hydrogen bond N4-H···O19 1.90 Å | 0.149 |

**CC(=O)N[C@@H](c1nnc([C@@H](C)CO)cc1C(C)C)[C@@H](N)O**

| conformer | shape | relative energy (eV) |
| --- | --- | --- |
| 1 | C1-C2-N4-C5 -178°; C2-N4-C5-C6 79°; N4-C5-C6-N7 69°; N8-C9-C10-C11 132°; C9-C10-C12-O13 -67°; hydrogen bond O21-H···N7 1.99 Å | 0.000 |
| 2 | C1-C2-N4-C5 -176°; C2-N4-C5-C6 74°; N4-C5-C6-N7 53°; N8-C9-C10-C11 -57°; C9-C10-C12-O13 59°; hydrogen bond O21-H···N7 2.05 Å | 0.083 |
| 3 | C1-C2-N4-C5 177°; C2-N4-C5-C6 62°; N4-C5-C6-N7 69°; N8-C9-C10-C11 180°; C9-C10-C12-O13 70°; hydrogen bond O13-H···N8 1.98 Å | 0.132 |
| 4 | C1-C2-N4-C5 174°; C2-N4-C5-C6 136°; N4-C5-C6-N7 71°; N8-C9-C10-C11 121°; C9-C10-C12-O13 -68°; hydrogen bond O21-H···N7 1.99 Å | 0.184 |
| 5 | C1-C2-N4-C5 -169°; C2-N4-C5-C6 55°; N4-C5-C6-N7 58°; N8-C9-C10-C11 132°; C9-C10-C12-O13 -67°; hydrogen bond O21-H···N7 1.99 Å | 0.207 |

**CC(=O)N[C@@H](c1nnc([C@@H](C)CO)cc1C(C)C)[C@H](N)O**

| conformer | shape | relative energy (eV) |
| --- | --- | --- |
| 1 | C1-C2-N4-C5 -178°; C2-N4-C5-C6 154°; N4-C5-C6-N7 44°; N8-C9-C10-C11 -97°; C9-C10-C12-O13 -69°; hydrogen bond O13-H···N8 2.04 Å; hydrogen bond O21-H···O3 1.95 Å | 0.000 |
| 2 | C1-C2-N4-C5 -174°; C2-N4-C5-C6 71°; N4-C5-C6-N7 71°; N8-C9-C10-C11 -54°; C9-C10-C12-O13 174°; hydrogen bond O21-H···N7 1.97 Å | 0.097 |
| 3 | C1-C2-N4-C5 -174°; C2-N4-C5-C6 72°; N4-C5-C6-N7 71°; N8-C9-C10-C11 127°; C9-C10-C12-O13 176°; hydrogen bond O21-H···N7 1.97 Å | 0.114 |
| 4 | C1-C2-N4-C5 -7°; C2-N4-C5-C6 137°; N4-C5-C6-N7 112°; N8-C9-C10-C11 -103°; C9-C10-C12-O13 -69°; hydrogen bond O13-H···N8 2.07 Å; hydrogen bond O21-H···N7 1.99 Å | 0.172 |
| 5 | C1-C2-N4-C5 169°; C2-N4-C5-C6 138°; N4-C5-C6-N7 97°; N8-C9-C10-C11 180°; C9-C10-C12-O13 70°; hydrogen bond O13-H···N8 1.98 Å | 0.179 |

**CC(=O)N[C@@H](c1nnc([C@H](C)CO)cc1C(C)C)[C@@H](N)O**

| conformer | shape | relative energy (eV) |
| --- | --- | --- |
| 1 | C1-C2-N4-C5 164°; C2-N4-C5-C6 135°; N4-C5-C6-N7 105°; N8-C9-C10-C11 -152°; C9-C10-C12-O13 63°; hydrogen bond O21-H···N7 2.18 Å | 0.000 |
| 2 | C1-C2-N4-C5 163°; C2-N4-C5-C6 135°; N4-C5-C6-N7 114°; N8-C9-C10-C11 -120°; C9-C10-C12-O13 69°; hydrogen bond O21-H···N7 2.10 Å | 0.011 |
| 3 | C1-C2-N4-C5 177°; C2-N4-C5-C6 147°; N4-C5-C6-N7 36°; N8-C9-C10-C11 119°; C9-C10-C12-O13 -60°; hydrogen bond O13-H···N8 2.12 Å | 0.075 |
| 4 | C1-C2-N4-C5 4°; C2-N4-C5-C6 137°; N4-C5-C6-N7 33°; N8-C9-C10-C11 104°; C9-C10-C12-O13 69°; hydrogen bond O13-H···N8 2.08 Å | 0.084 |
| 5 | C1-C2-N4-C5 -168°; C2-N4-C5-C6 165°; N4-C5-C6-N7 -132°; N8-C9-C10-C11 52°; C9-C10-C12-O13 -63°; hydrogen bond O21-H···O3 1.85 Å | 0.160 |

**CC(=O)N[C@@]1(B(O)O)C[C@H](C(C)=O)NCSC[C@@H]1C(F)(F)F**

| conformer | shape | relative energy (eV) |
| --- | --- | --- |
| 1 | C1-C2-N4-C5 180°; C2-N4-C5-B6 175°; N4-C5-B6-O7 172°; C5-B6-O7-H27 179°; C5-B6-O8-H28 179°; hydrogen bond N4-H···O8 2.10 Å | 0.000 |
| 2 | C1-C2-N4-C5 -172°; C2-N4-C5-B6 -44°; N4-C5-B6-O7 -49°; C5-B6-O7-H27 179°; C5-B6-O8-H28 -180° | 0.083 |
| 3 | C1-C2-N4-C5 -165°; C2-N4-C5-B6 163°; N4-C5-B6-O7 -4°; C5-B6-O7-H27 180°; C5-B6-O8-H28 179°; hydrogen bond N4-H···O7 2.07 Å | 0.091 |